Calculated enthalpies of homolysis (gas phase, 298.15 K, ±2 kJ/mol)

**COC(=O)CC(C)OP(=O)(O)O**

| bond | radicals formed | enthalpy of homolysis (kJ/mol) |
| --- | --- | --- |
| O-P | COC(=O)CC(C)O[P](=O)O + [OH] (hydroxyl radical) | 529.9 |
| O-P | COC(=O)CC(C)[O] + O=[P](O)O | 497.5 |
| O-H | COC(=O)CC(C)OP([O])(=O)O + [H] (hydrogen atom) | 482.9 |
| C-H | [CH2]C(CC(=O)OC)OP(=O)(O)O + [H] (hydrogen atom) | 434.4 |
| C-O | C[O] (methoxy radical) + CC(C[C]=O)OP(=O)(O)O | 433.7 |
| C-H | [CH2]OC(=O)CC(C)OP(=O)(O)O + [H] (hydrogen atom) | 419.6 |
| C-O | C[CH]CC(=O)OC + [O]P(=O)(O)O | 415.8 |
| C-C | CO[C]=O + [CH2]C(C)OP(=O)(O)O | 415.3 |
| C-H | COC(=O)C[C](C)OP(=O)(O)O + [H] (hydrogen atom) | 408.9 |
| C-H | COC(=O)[CH]C(C)OP(=O)(O)O + [H] (hydrogen atom) | 406.5 |
| C-O | [CH3] (methyl radical) + CC(CC([O])=O)OP(=O)(O)O | 383.1 |
| C-C | COC(=O)C[CH]OP(=O)(O)O + [CH3] (methyl radical) | 381.1 |
| C-C | [CH2]C(=O)OC + C[CH]OP(=O)(O)O | 378.6 |

**C=CCCSCc1ccc(C#N)cc1**

| bond | radicals formed | enthalpy of homolysis (kJ/mol) |
| --- | --- | --- |
| C-C | C=CCCSCc1cc[c]cc1 + [C]#N | 560.8 |
| C-H | C=CCCSCc1c[c]c(C#N)cc1 + [H] (hydrogen atom) | 478.7 |
| C-H | C=CCCSCc1[c]cc(C#N)cc1 + [H] (hydrogen atom) | 475.0 |
| C-H | [CH]=CCCSCc1ccc(C#N)cc1 + [H] (hydrogen atom) | 467.4 |
| C-H | C=[C]CCSCc1ccc(C#N)cc1 + [H] (hydrogen atom) | 452.7 |
| C-C | [CH]=C (vinyl radical) + [CH2]CSCc1ccc(C#N)cc1 | 415.8 |
| C-C | [CH2]SCCC=C + N#Cc1cc[c]cc1 | 405.7 |
| C-H | C=CC[CH]SCc1ccc(C#N)cc1 + [H] (hydrogen atom) | 390.9 |
| C-H | C=C[CH]CSCc1ccc(C#N)cc1 + [H] (hydrogen atom) | 351.3 |
| C-H | C=CCCS[CH]c1ccc(C#N)cc1 + [H] (hydrogen atom) | 345.1 |
| C-S | [CH2]CC=C + N#Cc1ccc(C[S])cc1 | 317.8 |
| C-C | [CH2]C=C (allyl radical) + [CH2]SCc1ccc(C#N)cc1 | 286.9 |
| C-S | C=CCC[S] + [CH2]c1ccc(C#N)cc1 | 259.1 |

**CC(=O)Oc1cncc(C(F)(F)F)c1**

| bond | radicals formed | enthalpy of homolysis (kJ/mol) |
| --- | --- | --- |
| C-F | CC(=O)Oc1cncc([C](F)F)c1 + [F] (fluorine atom) | 496.2 |
| C-H | CC(=O)Oc1[c]c(C(F)(F)F)cnc1 + [H] (hydrogen atom) | 484.2 |
| C-C | CC(=O)Oc1c[c]cnc1 + F[C](F)F | 456.9 |
| C-H | CC(=O)Oc1cn[c]c(C(F)(F)F)c1 + [H] (hydrogen atom) | 456.0 |
| C-H | CC(=O)Oc1[c]ncc(C(F)(F)F)c1 + [H] (hydrogen atom) | 452.5 |
| C-O | CC([O])=O + FC(F)(F)c1c[c]cnc1 | 416.5 |
| C-H | [CH2]C(=O)Oc1cncc(C(F)(F)F)c1 + [H] (hydrogen atom) | 412.6 |
| C-C | [CH3] (methyl radical) + O=[C]Oc1cncc(C(F)(F)F)c1 | 396.0 |
| C-O | C[C]=O (acetyl radical) + [O]c1cncc(C(F)(F)F)c1 | 325.5 |

**NC1Cc2conc2C1**

| bond | radicals formed | enthalpy of homolysis (kJ/mol) |
| --- | --- | --- |
| C-H | NC1Cc2[c]onc2C1 + [H] (hydrogen atom) | 494.6 |
| N-H | [NH]C1Cc2conc2C1 + [H] (hydrogen atom) | 421.4 |
| C-H | NC1[CH]c2nocc2C1 + [H] (hydrogen atom) | 381.7 |
| C-H | N[C]1Cc2conc2C1 + [H] (hydrogen atom) | 377.8 |
| C-H | NC1[CH]c2conc2C1 + [H] (hydrogen atom) | 374.5 |
| C-N | [NH2] (amino radical) + [CH]1Cc2conc2C1 | 353.4 |

**CS(=O)(=O)c1cccc(O)c1S**

| bond | radicals formed | enthalpy of homolysis (kJ/mol) |
| --- | --- | --- |
| C-H | CS(=O)(=O)c1[c]ccc(O)c1S + [H] (hydrogen atom) | 483.6 |
| C-H | CS(=O)(=O)c1cc[c]c(O)c1S + [H] (hydrogen atom) | 481.1 |
| C-O | CS(=O)(=O)c1ccc[c]c1S + [OH] (hydroxyl radical) | 475.9 |
| C-H | CS(=O)(=O)c1c[c]cc(O)c1S + [H] (hydrogen atom) | 475.0 |
| C-H | [CH2]S(=O)(=O)c1cccc(O)c1S + [H] (hydrogen atom) | 437.3 |
| C-S | CS(=O)(=O)c1[c]c(O)ccc1 + [SH] (sulfanyl radical) | 383.7 |
| O-H | CS(=O)(=O)c1cccc([O])c1S + [H] (hydrogen atom) | 355.3 |
| C-S | C[S](=O)=O + Oc1ccc[c]c1S | 344.7 |
| S-H | CS(=O)(=O)c1cccc(O)c1[S] + [H] (hydrogen atom) | 330.4 |
| C-S | [CH3] (methyl radical) + O=[S](=O)c1cccc(O)c1S | 305.3 |

**C#CN1CCOC([N+](=O)[O-])C1**

| bond | radicals formed | enthalpy of homolysis (kJ/mol) |
| --- | --- | --- |
| C-H | [C]#CN1CCOC([N+](=O)[O-])C1 + [H] (hydrogen atom) | 489.6 |
| C-N | [C]#C + O=[N+]([O-])C1C[N]CCO1 | 478.3 |
| C-H | C#CN1C[CH]OC([N+](=O)[O-])C1 + [H] (hydrogen atom) | 414.9 |
| C-H | C#CN1[CH]COC([N+](=O)[O-])C1 + [H] (hydrogen atom) | 398.9 |
| C-H | C#CN1CCO[C]([N+](=O)[O-])C1 + [H] (hydrogen atom) | 392.3 |
| C-H | C#CN1[CH]C([N+](=O)[O-])OCC1 + [H] (hydrogen atom) | 389.2 |
| C-N | C#CN1C[CH]OCC1 + O=[N+][O-] | 248.0 |

**CP(C)C1CCCCN1**

| bond | radicals formed | enthalpy of homolysis (kJ/mol) |
| --- | --- | --- |
| C-H | CP(C)C1CC[CH]CN1 + [H] (hydrogen atom) | 418.8 |
| C-H | CP(C)C1[CH]CCCN1 + [H] (hydrogen atom) | 416.7 |
| C-H | CP(C)C1C[CH]CCN1 + [H] (hydrogen atom) | 412.5 |
| C-H | [CH2]P(C)C1CCCCN1 + [H] (hydrogen atom) | 410.2 |
| N-H | CP(C)C1CCCC[N]1 + [H] (hydrogen atom) | 394.7 |
| C-H | CP(C)C1CCC[CH]N1 + [H] (hydrogen atom) | 385.3 |
| C-H | CP(C)[C]1CCCCN1 + [H] (hydrogen atom) | 362.9 |
| C-P | [CH3] (methyl radical) + C[P]C1CCCCN1 | 311.4 |
| C-P | C[P]C + [CH]1CCCCN1 | 268.2 |